Isomers (computed, isolated molecules, 298.15 K):

C10H19NO2S (±0.2 kcal/mol):

isomer: ΔH relative to the lowest isomer listed (kcal/mol)
NS(=O)(=O)[C@@]12CCCC[C@H]1CCCC2: 1.6
NS(=O)(=O)[C@@]12CCCC[C@@H]1CCCC2: 0.0

C10H15F3O (±0.2 kcal/mol):

CC(C)(C)[C@H]1C[C@H]1/C=C/OC(F)(F)F: 4.2
CC(C)(C)[C@H]1C[C@H]1/C=C\OC(F)(F)F: 3.2
CC(C)(C)[C@H]1C[C@@H]1/C=C/OC(F)(F)F: 1.6
CC(C)(C)[C@H]1C[C@@H]1/C=C\OC(F)(F)F: 0.0

C8H9NO3 (±0.2 kcal/mol):

CC(=O)CCC(=O)/C=C(/O)C#N: 9.6
CC(=O)CCC(=O)/C=C(\O)C#N: 0.0

C12H22N2 (±0.2 kcal/mol):

C1CC[C@H]2CN[C@@H]3CCCC[C@@]23NC1: 15.5
C1CC[C@H]2CN[C@H]3CCCC[C@@]23NC1: 4.3
C1CC[C@H]2CN[C@H]3CCCC[C@]23NC1: 3.7
C1CC[C@H]2CN[C@@H]3CCCC[C@]23NC1: 0.0

C9H15NS (±0.5 kcal/mol):

C1CN[C@H]2C[C@H]3C[C@H]3S[C@H]2C1: 4.4
C1CS[C@]23CNC[C@H]2C[C@@H]3C1: 1.6
C1CN[C@H]2S[C@H]3CC[C@H]3[C@H]2C1: 0.0

C14H15ClF2N4OS (±0.3 kcal/mol):

C=C(NC(C)=O)[C@H]1NCSc2nc3c(nc21)[C@@H](Cl)C[C@H]3C(F)F: 2.7
C=C(NC(C)=O)[C@H]1NCSc2nc3c(nc21)[C@H](Cl)C[C@@H]3C(F)F: 1.4
C=C(NC(C)=O)[C@H]1NCSc2nc3c(nc21)[C@H](Cl)C[C@H]3C(F)F: 0.1
C=C(NC(C)=O)[C@H]1NCSc2nc3c(nc21)[C@@H](Cl)C[C@@H]3C(F)F: 0.0

C11H19N5O4 (±0.3 kcal/mol):

CC(C)(C)c1nnnc([C@](N)(/C=N\O)OCCO)c1O: 3.6
CC(C)(C)c1nnnc([C@](N)(/C=N/O)OCCO)c1O: 0.0

C9H15N (±0.5 kcal/mol):

C=CCN/C=C/C1CCC1: 0.8
C=C[C@H](C)N/C=C\C1CC1: 0.5
C=CN[C@H](C=C)C1CCC1: 0.0